# Enthalpies of isomers, calculated (gas phase, 298.15 K)

## C11H18N2O2 (±3 kJ/mol)

isomer                              ΔH relative to the lowest isomer listed (kJ/mol)
CC(C)(C)OCCc1ncncc1CO               4.1
CO[C@@H](O)[C@H](c1ccncn1)C(C)(C)C  0.0
CC[C@@](C)(CCO)CC(=O)c1cc[nH]n1     27.9
NNC[C@@H](O)Cc1ccccc1CCO            92.5

## C16H27N5O2 (±1.4 kJ/mol)

isomer                                                 ΔH relative to the lowest isomer listed (kJ/mol)
CN(C)[C@@H]1CCC[C@H]2[C@H]1CCCC[C@@H]2NC(=O)Nc1cnon1   1.8
CN(C)[C@@H]1CCC[C@H]2[C@@H]1CCCC[C@H]2NC(=O)Nc1cnon1   0.0
CN(C)[C@@H]1CCC[C@@H]2[C@H]1CCCC[C@@H]2NC(=O)Nc1cnon1  5.1
CN(C)[C@@H]1CCC[C@@H]2[C@@H]1CCCC[C@H]2NC(=O)Nc1cnon1  15.8

## C13H23N (±1 kJ/mol)

isomer                              ΔH relative to the lowest isomer listed (kJ/mol)
C1CC[C@@H]2CNCC[C@@H]3CC[C@]32CC1   5.5
C1CC[C@@H]2CNCC[C@@H]3CC[C@@]32CC1  8.8
C1CC[C@@H]2CNCC[C@H]3CC[C@@]32CC1   24.5
C1CC[C@@H]2CNCC[C@H]3CC[C@]32CC1    0.0

## C8H14N2O2S (±1 kJ/mol)

isomer                                    ΔH relative to the lowest isomer listed (kJ/mol)
NC(=O)[C@@H]1CC[C@H](S)[C@H](C(N)=O)C1    5.2
NC(=O)[C@@H]1CC[C@@H](S)[C@@H](C(N)=O)C1  0.2
NC(=O)[C@@H]1CC[C@@H](S)[C@H](C(N)=O)C1   0.0

## C16H30BN3O4 (±1.4 kJ/mol)

isomer                                                               ΔH relative to the lowest isomer listed (kJ/mol)
C=C(N[C@@H](B(O)O)C1CCCC1)[C@@H]1[C@H](N(C)C)CCC[C@@H]1[N+](=O)[O-]  0.0
C=C(N[C@@H](B(O)O)C1CCCC1)[C@@H]1[C@H](N(C)C)CCC[C@H]1[N+](=O)[O-]   9.3
C=C(N[C@@H](B(O)O)C1CCCC1)[C@@H]1[C@H]([N+](=O)[O-])CCC[C@@H]1N(C)C  25.4

## C9H13NO3 (±1 kJ/mol)

isomer                               ΔH relative to the lowest isomer listed (kJ/mol)
CC(=O)N[C@@H]1C[C@H](C2CC2)C(=O)O1   0.9
CC(=O)N[C@@H]1C[C@@H](C2CC2)C(=O)O1  0.0